# Effects of one substituent (computed, isolated molecules, 298.15 K, ±2 kJ/mol)

## Bond dissociation enthalpy

substituent	molecule	product	bond dissociation enthalpy (kJ/mol)
methoxy	COc1ccc(OC(C)=O)s1	COc1c[c]c(OC(C)=O)s1 + [H]	484.6
amino	CC(=O)Oc1ccc(N)s1	CC(=O)Oc1[c]cc(N)s1 + [H]	485.0
methyl	CC(=O)Oc1ccc(C)s1	CC(=O)Oc1[c]cc(C)s1 + [H]	485.7
carbamoyl	CC(=O)Oc1ccc(C(N)=O)s1	CC(=O)Oc1[c]cc(C(N)=O)s1 + [H]	486.0
methoxymethyl	COCc1ccc(OC(C)=O)s1	COCc1c[c]c(OC(C)=O)s1 + [H]	486.1
phenyl	CC(=O)Oc1ccc(-c2ccccc2)s1	CC(=O)Oc1[c]cc(-c2ccccc2)s1 + [H]	486.1
H	2-acetoxythiophene (CC(=O)Oc1cccs1)	CC(=O)Oc1[c]ccs1 + [H]	486.3
acetoxy	CC(=O)Oc1ccc(OC(C)=O)s1	CC(=O)Oc1[c]cc(OC(C)=O)s1 + [H]	486.3
4-chlorophenyl	CC(=O)Oc1ccc(-c2ccc(Cl)cc2)s1	CC(=O)Oc1[c]cc(-c2ccc(Cl)cc2)s1 + [H]	486.4
formyl	CC(=O)Oc1ccc(C=O)s1	CC(=O)Oc1[c]cc(C=O)s1 + [H]	486.9
fluoromethyl	CC(=O)Oc1ccc(CF)s1	CC(=O)Oc1[c]cc(CF)s1 + [H]	486.9
oxiranyl	CC(=O)Oc1ccc(C2CO2)s1	CC(=O)Oc1[c]cc(C2CO2)s1 + [H]	487.5
methylsulfonyl	CC(=O)Oc1ccc(S(C)(=O)=O)s1	CC(=O)Oc1[c]cc(S(C)(=O)=O)s1 + [H]	487.8
trifluoromethyl	CC(=O)Oc1ccc(C(F)(F)F)s1	CC(=O)Oc1[c]cc(C(F)(F)F)s1 + [H]	488.6
methoxycarbonyl	COC(=O)c1ccc(OC(C)=O)s1	COC(=O)c1c[c]c(OC(C)=O)s1 + [H]	491.4

## Proton affinity

substituent	molecule	product	proton affinity (kJ/mol)
nitro	O=C(OC[N+](=O)[O-])C(O)CO	O=C(OC[N+](=O)[O-])C([OH2+])CO	793.3
trifluoromethyl	O=C(OCC(F)(F)F)C(O)CO	O=C(OCC(F)(F)F)C([OH2+])CO	796.0
bromo	O=C(OCBr)C(O)CO	O=C(OCBr)C([OH2+])CO	799.5
hydroxy	O=C(OCO)C(O)CO	O=C(OCO)C([OH2+])CO	810.8
ethynyl	C#CCOC(=O)C(O)CO	C#CCOC(=O)C([OH2+])CO	815.4
H	COC(=O)C(O)CO	COC(=O)C([OH2+])CO	816.4
mercapto	O=C(OCS)C(O)CO	O=C(OCS)C([OH2+])CO	819.2
methoxy	COCOC(=O)C(O)CO	COCOC(=O)C([OH2+])CO	822.5
methylthio	CSCOC(=O)C(O)CO	CSCOC(=O)C([OH2+])CO	822.8
methyl	CCOC(=O)C(O)CO	CCOC(=O)C([OH2+])CO	823.8
ethyl	CCCOC(=O)C(O)CO	CCCOC(=O)C([OH2+])CO	823.9
formyl	O=CCOC(=O)C(O)CO	O=CCOC(=O)C([OH2+])CO	824.9
vinyl	C=CCOC(=O)C(O)CO	C=CCOC(=O)C([OH2+])CO	825.5
tert-butyl	CC(C)(C)COC(=O)C(O)CO	CC(C)(C)COC(=O)C([OH2+])CO	826.8
isopropyl	CC(C)COC(=O)C(O)CO	CC(C)COC(=O)C([OH2+])CO	827.1
cyclopropyl	O=C(OCC1CC1)C(O)CO	O=C(OCC1CC1)C([OH2+])CO	829.8
carboxy	O=C(O)COC(=O)C(O)CO	O=C(O)COC(=O)C([OH2+])CO	832.7
acetoxy	CC(=O)OCOC(=O)C(O)CO	CC(=O)OCOC(=O)C([OH2+])CO	832.9
methoxycarbonyl	COC(=O)COC(=O)C(O)CO	COC(=O)COC(=O)C([OH2+])CO	847.9
benzyl	O=C(OCCc1ccccc1)C(O)CO	O=C(OCCc1ccccc1)C([OH2+])CO	855.0

substituent	molecule	product	proton affinity (kJ/mol)
fluoro	C[Si](C)(C)CN(C=O)CF	C[Si](C)(C)CN(C=[OH+])CF	873.4
cyanomethyl	C[Si](C)(C)CN(C=O)CCC#N	C[Si](C)(C)CN(C=[OH+])CCC#N	893.3
phenoxy	C[Si](C)(C)CN(C=O)COc1ccccc1	C[Si](C)(C)CN(C=[OH+])COc1ccccc1	908.7
H	CN(C=O)C[Si](C)(C)C	CN(C=[OH+])C[Si](C)(C)C	914.7
2-furyl	C[Si](C)(C)CN(C=O)Cc1ccco1	C[Si](C)(C)CN(C=[OH+])Cc1ccco1	920.6
isopropyl	CC(C)CN(C=O)C[Si](C)(C)C	CC(C)CN(C=[OH+])C[Si](C)(C)C	927.3
2-oxopropyl	CC(=O)CCN(C=O)C[Si](C)(C)C	CC(=O)CCN(C=[OH+])C[Si](C)(C)C	950.3